## Reaction enthalpies from bond strengths, calculated (gas phase, 298.15 K, bond dissociation enthalpies in kJ/mol, ±2 kJ/mol)

C=Cc1ccnc(S)c1 + ClCl (chlorine) → C=CCl (vinyl chloride) + Sc1cc(Cl)ccn1: ΔH -72 kJ/mol
  broken: C-C in C=Cc1ccnc(S)c1 484, Cl-Cl in ClCl (chlorine) 242
  formed: C-Cl in C=CCl (vinyl chloride) 396, C-Cl in Sc1cc(Cl)ccn1 402

CC(C)c1ccncc1 + OO (hydrogen peroxide) → O (water) + CC(C)c1ccnc(O)c1: ΔH -319 kJ/mol
  broken: H-C in CC(C)c1ccncc1 448, O-O in OO (hydrogen peroxide) 210
  formed: H-O in O (water) 496, C-O in CC(C)c1ccnc(O)c1 481

CCc1cc(C)ccn1 + ClCl (chlorine) → Cl (hydrogen chloride) + Cc1ccnc(CCCl)c1: ΔH -123 kJ/mol
  broken: H-C in CCc1cc(C)ccn1 426, Cl-Cl in ClCl (chlorine) 242
  formed: H-Cl in Cl (hydrogen chloride) 431, C-Cl in Cc1ccnc(CCCl)c1 360

CCc1ccnc(S)c1 + [H][H] (hydrogen) → Sc1ccccn1 (2-mercaptopyridine) + CC (ethane): ΔH -27 kJ/mol
  broken: C-C in CCc1ccnc(S)c1 430, H-H in [H][H] (hydrogen) 435
  formed: C-H in Sc1ccccn1 (2-mercaptopyridine) 469, C-H in CC (ethane) 423

COc1cc(O)ccn1 + Br (hydrogen bromide) → Oc1ccnc(Br)c1 + CO (methanol): ΔH 41 kJ/mol
  broken: C-O in COc1cc(O)ccn1 438, Br-H in Br (hydrogen bromide) 365
  formed: C-Br in Oc1ccnc(Br)c1 324, O-H in CO (methanol) 438

COc1ccncc1 + [H][H] (hydrogen) → CO (methanol) + c1ccncc1 (pyridine): ΔH -40 kJ/mol
  broken: O-C in COc1ccncc1 431, H-H in [H][H] (hydrogen) 435
  formed: O-H in CO (methanol) 438, C-H in c1ccncc1 (pyridine) 468